Calculated proton affinities of COc1cc(F)cs1 (isolated molecules, 298.15 K, from a machine-learned potential, ±0.02 eV)

| ion formed | atom | proton affinity (eV) |
| --- | --- | --- |
| C[OH+]c1cc(F)cs1 | O | 7.636 |